# Geometry (calculated, gas phase, Å, at the energy minimum)

29
C10H17ClO
H -0.15 1.82 1.87
C -0.80 1.00 -0.80
C 0.23 0.85 2.19
C -0.67 0.96 -2.31
C -0.19 -0.20 -0.10
H 0.03 0.74 3.26
H 1.82 0.62 -0.14
H 1.23 -1.65 1.90
H -2.12 -0.44 2.76
C 0.14 -1.62 1.94
H -0.15 -1.76 2.98
C -0.43 -0.29 1.42
H -0.25 -2.46 1.37
H -1.20 0.08 -2.68
C 1.49 -0.30 -2.02
H 1.32 0.85 2.06
C 1.29 -0.26 -0.51
C 0.80 0.86 -2.71
H -0.67 -1.08 -0.55
H -1.13 1.86 -2.72
C -1.93 -0.30 1.70
H -2.42 -1.12 1.16
H 1.77 -1.14 -0.07
H 0.90 0.77 -3.79
H 1.32 1.78 -2.41
Cl 0.89 -1.86 -2.68
H -2.40 0.64 1.39
H 2.56 -0.30 -2.25
O -1.30 1.95 -0.24
SMILES: CC(C)(C)[C@@H]1C[C@@H](Cl)CCC1=O